## Calculated isomers (gas phase, 298.15 K)

### C8H10F3NO (±1 kJ/mol)

| isomer | relative enthalpy (kJ/mol) |
| --- | --- |
| N#C[C@H]1CCOC[C@H](C(F)(F)F)C1 | 0 |
| N#C[C@H]1CCOC[C@@H](C(F)(F)F)C1 | 7 |

### C7H7N3O4 (±3 kJ/mol)

| isomer | relative enthalpy (kJ/mol) |
| --- | --- |
| O=C(O)c1cnc(/C=N/O)c(CO)n1 | 0 |
| COC(=O)C(=O)N(O)c1ccncn1 | 13 |
| COC(=O)c1nc(C=O)nnc1CO | 39 |
| O[C@H](COc1cnco1)c1ncno1 | 91 |
| O=C(O)ON(/C=N/O)c1ccncc1 | 152 |

### C5H7BrO (±0.7 kJ/mol)

| isomer | relative enthalpy (kJ/mol) |
| --- | --- |
| C=C[C@H](O)/C=C/Br | 0 |
| C=C[C@H](O)/C=C\Br | 1 |

### C7H7F2NO (±2 kJ/mol)

| isomer | relative enthalpy (kJ/mol) |
| --- | --- |
| FC(F)C/N=C/c1ccco1 | 0 |
| C=C(C)c1cc(C(F)F)no1 | 66 |
| CC#C[C@H]1C(=O)N[C@H]1C(F)F | 70 |

### C10H9N5O2 (±1.1 kJ/mol)

| isomer | relative enthalpy (kJ/mol) |
| --- | --- |
| C[C@H](c1cnon1)c1ccn(C#C/C=N\O)n1 | 0 |
| C[C@H](c1cnon1)c1ccn(C#C/C=N/O)n1 | 4 |

### C7H17BrOSi (±1.9 kJ/mol)

| isomer | relative enthalpy (kJ/mol) |
| --- | --- |
| C[Si](C)(C)C[C@H](Br)CCO | 0 |
| COCC[C@H](Br)[Si](C)(C)C | 42 |